## Conformers of O/N=C\[C@H](CF)[C@@H](Nc1ncon1)c1ncns1, computed (gas phase, atoms numbered as in the SMILES, hydrogens last, ±0.004 eV)

{"conformer": "1", "shape": "H19-O1-N2-C3 178°; N2-C3-C4-C5 -146°; C3-C4-C5-F6 62°; C3-C4-C7-N8 -68°; C4-C7-N8-C9 -147°; hydrogen bond N8-H···O1 2.02 Å", "energy_above_the_lowest_ev": 0.000}
{"conformer": "2", "shape": "H19-O1-N2-C3 -177°; N2-C3-C4-C5 -79°; C3-C4-C5-F6 -174°; C3-C4-C7-N8 -56°; C4-C7-N8-C9 -67°", "energy_above_the_lowest_ev": 0.043}
{"conformer": "3", "shape": "H19-O1-N2-C3 -179°; N2-C3-C4-C5 -123°; C3-C4-C5-F6 -60°; C3-C4-C7-N8 -178°; C4-C7-N8-C9 -160°", "energy_above_the_lowest_ev": 0.068}
{"conformer": "4", "shape": "H19-O1-N2-C3 179°; N2-C3-C4-C5 71°; C3-C4-C5-F6 64°; C3-C4-C7-N8 -164°; C4-C7-N8-C9 -160°", "energy_above_the_lowest_ev": 0.072}
{"conformer": "5", "shape": "H19-O1-N2-C3 -177°; N2-C3-C4-C5 -81°; C3-C4-C5-F6 -178°; C3-C4-C7-N8 -58°; C4-C7-N8-C9 -163°", "energy_above_the_lowest_ev": 0.078}